**Computed tautomers (gas phase, 298.15 K, ±0.013 eV)**

tautomer A: tautomer B | ΔH (A to B) (eV) | ΔG (A to B) (eV)
CC#CCC(=N)CCl: CC#CC=C(N)CCl | -0.208 | -0.199
CC#CCC(=N)CCl: CC#CCC(N)=CCl | -0.008 | 0.006
CC#CCC(=N)O: CC#CCC(N)=O | -0.504 | -0.523
CC#CCC(=N)O: CC#CC=C(N)O | 0.207 | 0.207
CC(=N)C(=O)O: C=C(N)C(=O)O | 0.103 | 0.110
CC(=N)C(C)=O: C=C(N)C(C)=O | 0.034 | 0.067
CC(=N)C(C)=O: C=C(O)C(C)=N | 0.245 | 0.301
CC(=N)C(C)=O: C=C(N)C(=C)O | 0.650 | 0.703